Reaction thermochemistry (calculated, gas phase, 298.15 K, ±0.03 eV)

reaction	reaction enthalpy (eV)
CC(O)c1ccccc1 + chlorine (ClCl) -> CC(O)c1ccc(Cl)cc1 + hydrogen chloride (Cl)	-1.277
CC(O)c1ccccc1 + chlorine (ClCl) -> CC(O)c1ccccc1Cl + hydrogen chloride (Cl)	-1.279